Computed positions (Å), a relaxed molecule. Atoms in the order of the SMILES, hydrogens last

| atom | x (Å) | y (Å) | z (Å) |
| --- | --- | --- | --- |
| O1 | -2.558 | 2.606 | -1.690 |
| N2 | -1.332 | 2.832 | -1.760 |
| O3 | -0.843 | 3.593 | -2.578 |
| C4 | -0.462 | 2.175 | -0.853 |
| C5 | -0.914 | 1.306 | 0.083 |
| O6 | -2.187 | 0.980 | 0.252 |
| C7 | 0.022 | 0.596 | 1.001 |
| C8 | 0.076 | -0.891 | 0.684 |
| C9 | 0.746 | -1.341 | -0.632 |
| C10 | 1.326 | -2.548 | 0.138 |
| C11 | 1.096 | -1.762 | 1.448 |
| H12 | 0.573 | 2.432 | -0.978 |
| H13 | -2.690 | 1.492 | -0.421 |
| H14 | -0.327 | 0.747 | 2.025 |
| H15 | 1.018 | 1.028 | 0.911 |
| H16 | -0.923 | -1.321 | 0.764 |
| H17 | 1.535 | -0.643 | -0.919 |
| H18 | 0.111 | -1.533 | -1.494 |
| H19 | 2.341 | -2.859 | -0.096 |
| H20 | 0.665 | -3.410 | 0.075 |
| H21 | 1.978 | -1.179 | 1.715 |
| H22 | 0.749 | -2.305 | 2.324 |

SMILES: O=[N+]([O-])/C=C(\O)CC1CCC1